**Computed isomers (gas phase, 298.15 K, ±1 kJ/mol)**

**C9H13BrF2N4**

isomer	enthalpy above the lowest of these (kJ/mol)
C[C@@H](c1nnn[nH]1)[C@@H]1C[C@H](Br)[C@H](C(F)F)C1	0
C[C@@H](c1nnn[nH]1)[C@@H]1C[C@@H](Br)[C@H](C(F)F)C1	2
C[C@@H](c1nnn[nH]1)[C@H]1C[C@@H](Br)[C@@H](C(F)F)C1	2
C[C@@H](c1nnn[nH]1)[C@@H]1C[C@H](C(F)F)[C@@H](Br)C1	2

**C14H14**

isomer	enthalpy above the lowest of these (kJ/mol)
C#CC/C=C/C=C/Cc1ccccc1	0
C#CC/C=C/C=C\Cc1ccccc1	5
C#CC/C=C\C=C\Cc1ccccc1	7
C#CC/C=C\C=C/Cc1ccccc1	14

**C6H7FO**

isomer	enthalpy above the lowest of these (kJ/mol)
FCC1=C[C@@H]1[C@H]1CO1	0
FCC1=C[C@@H]1[C@@H]1CO1	2

**C17H27N3O3**

isomer	enthalpy above the lowest of these (kJ/mol)
C=C[C@@H]1c2ncoc2N[C@H]1[C@@H](CC[C@H]1NCCC[C@@H]1OC)OC	0
C=C[C@@H]1c2ncoc2N[C@@H]1[C@@H](CC[C@H]1NCCC[C@@H]1OC)OC	0
C=C[C@@H]1c2ncoc2N[C@@H]1[C@H](CC[C@H]1NCCC[C@H]1OC)OC	7
C=C[C@@H]1c2ncoc2N[C@@H]1[C@H](CC[C@H]1NCCC[C@@H]1OC)OC	27